Computed vibrations of CCCC(=O)N(C)Cc1ccc(C(F)(F)F)cc1, C13H16F3NO (gas phase, harmonic):

Vibrational wavenumbers, cm⁻¹: 8, 19, 31, 38, 58, 72, 84, 117, 145, 164, 194, 217, 245, 253, 285, 310, 353, 393, 397, 410, 424, 428, 496, 560, 575, 584, 603, 604, 644, 654, 737, 750, 774, 828, 836, 860, 872, 897, 920, 950, 980, 1005, 1018, 1039, 1072, 1090, 1102, 1113, 1127, 1153, 1155, 1175, 1205, 1206, 1223, 1236, 1262, 1301, 1312, 1337, 1346, 1358, 1376, 1387, 1391, 1416, 1448, 1456, 1468, 1476, 1487, 1493, 1505, 1510, 1519, 1538, 1559, 1630, 1668, 1710, 3025, 3029, 3036, 3045, 3052, 3076, 3087, 3098, 3116, 3126, 3130, 3172, 3176, 3186, 3208, 3210
Zero-point energy: 172.1 kcal/mol
Entropy at 298.15 K (vibrations below 60 cm^-1 counted as 60): 578.6 J/(mol K)
Rotational constants (GHz): 1.085, 0.152, 0.145